Effects of one substituent (calculated, gas phase, 298.15 K, from a machine-learned potential, ±2 kJ/mol):

Bond dissociation enthalpy:

substituent    molecule                        product                                    bond dissociation enthalpy (kJ/mol)
H              CN(C)C(=O)CCC=O                 [CH2]C(=O)N(C)C + [CH2]C=O                 341.0
acetyl         CC(=O)C(=O)CCC(=O)N(C)C         [CH2]C(=O)C(C)=O + [CH2]C(=O)N(C)C         346.3
4-cyanophenyl  CN(C)C(=O)CCC(=O)c1ccc(C#N)cc1  [CH2]C(=O)N(C)C + [CH2]C(=O)c1ccc(C#N)cc1  349.6
methyl         CC(=O)CCC(=O)N(C)C              [CH2]C(C)=O + [CH2]C(=O)N(C)C              350.3
hydroxymethyl  CN(C)C(=O)CCC(=O)CO             [CH2]C(=O)N(C)C + [CH2]C(=O)CO             351.3
cyanomethyl    CN(C)C(=O)CCC(=O)CC#N           [CH2]C(=O)N(C)C + [CH2]C(=O)CC#N           353.8

substituent      molecule                              product                                       bond dissociation enthalpy (kJ/mol)
methoxycarbonyl  COC(=O)CNS(=O)(=O)c1cccc(C2CC2)c1     COC(=O)CNS(=O)(=O)c1cc[c]c(C2CC2)c1 + [H]     468.8
vinyl            C=CCNS(=O)(=O)c1cccc(C2CC2)c1         C=CCNS(=O)(=O)c1cc[c]c(C2CC2)c1 + [H]         470.3
acetoxy          CC(=O)OCNS(=O)(=O)c1cccc(C2CC2)c1     CC(=O)OCNS(=O)(=O)c1cc[c]c(C2CC2)c1 + [H]     470.4
hydroxy          O=S(=O)(NCO)c1cccc(C2CC2)c1           O=S(=O)(NCO)c1cc[c]c(C2CC2)c1 + [H]           470.7
methylsulfonyl   CS(=O)(=O)CNS(=O)(=O)c1cccc(C2CC2)c1  CS(=O)(=O)CNS(=O)(=O)c1cc[c]c(C2CC2)c1 + [H]  471.1
amino            NCNS(=O)(=O)c1cccc(C2CC2)c1           NCNS(=O)(=O)c1cc[c]c(C2CC2)c1 + [H]           471.1
aminomethyl      NCCNS(=O)(=O)c1cccc(C2CC2)c1          NCCNS(=O)(=O)c1cc[c]c(C2CC2)c1 + [H]          473.0
chloro           O=S(=O)(NCCl)c1cccc(C2CC2)c1          O=S(=O)(NCCl)c1cc[c]c(C2CC2)c1 + [H]          473.4
methoxy          COCNS(=O)(=O)c1cccc(C2CC2)c1          COCNS(=O)(=O)c1cc[c]c(C2CC2)c1 + [H]          473.5
fluoro           O=S(=O)(NCF)c1cccc(C2CC2)c1           O=S(=O)(NCF)c1cc[c]c(C2CC2)c1 + [H]           473.7
carboxy          O=C(O)CNS(=O)(=O)c1cccc(C2CC2)c1      O=C(O)CNS(=O)(=O)c1cc[c]c(C2CC2)c1 + [H]      474.0
trifluoromethyl  O=S(=O)(NCC(F)(F)F)c1cccc(C2CC2)c1    O=S(=O)(NCC(F)(F)F)c1cc[c]c(C2CC2)c1 + [H]    474.5

Deprotonation enthalpy:

substituent     molecule                        product                             deprotonation enthalpy (kJ/mol)
nitro           O=C(CC1CCC1)C(=O)C[N+](=O)[O-]  O=C([CH-]C1CCC1)C(=O)C[N+](=O)[O-]  1409.6
methylsulfonyl  CS(=O)(=O)CC(=O)C(=O)CC1CCC1    CS(=O)(=O)CC(=O)C(=O)[CH-]C1CCC1    1425.8
fluoro          O=C(CF)C(=O)CC1CCC1             O=C([CH-]C1CCC1)C(=O)CF             1440.5
amino           NCC(=O)C(=O)CC1CCC1             NCC(=O)C(=O)[CH-]C1CCC1             1457.2
vinyl           C=CCC(=O)C(=O)CC1CCC1           C=CCC(=O)C(=O)[CH-]C1CCC1           1457.3
silyl           O=C(C[SiH3])C(=O)CC1CCC1        O=C([CH-]C1CCC1)C(=O)C[SiH3]        1459.3
H               CC(=O)C(=O)CC1CCC1              CC(=O)C(=O)[CH-]C1CCC1              1470.3